**Bond lengths and angles, calculated (isolated molecules, atoms numbered as in the SMILES, hydrogens last)**

O=C(O)[C@H]1C=C[C@@H](C2CCC2)C=C1:

| bond | length (Å) |
| --- | --- |
| O1=C2 | 1.201 |
| C2-O3 | 1.351 |
| C2-C4 | 1.517 |
| C4-C5 | 1.506 |
| C5=C6 | 1.332 |
| C6-C7 | 1.497 |
| C7-C8 | 1.527 |
| C8-C9 | 1.546 |
| C9-C10 | 1.544 |
| C10-C11 | 1.544 |
| C7-C12 | 1.498 |
| C12=C13 | 1.332 |
| C13-C4 | 1.498 |
| C11-C8 | 1.545 |

| angle | value (degrees) |
| --- | --- |
| O1-C2-O3 | 122.6 |
| O1-C2-C4 | 126.2 |
| O3-C2-C4 | 111.2 |
| C2-C4-C5 | 109.8 |
| C2-C4-C13 | 110.8 |
| C5-C4-C13 | 112.9 |
| C4-C5-C6 | 123.0 |
| C5-C6-C7 | 124.3 |
| C6-C7-C8 | 110.7 |
| C6-C7-C12 | 112.1 |
| C8-C7-C12 | 110.5 |
| C7-C8-C9 | 118.7 |
| C7-C8-C11 | 118.7 |
| C9-C8-C11 | 88.2 |

O=C(O)[C@H]1C=C[C@H](C2CCC2)C=C1:

| bond | length (Å) |
| --- | --- |
| O1=C2 | 1.201 |
| C2-O3 | 1.351 |
| C2-C4 | 1.517 |
| C4-C5 | 1.505 |
| C5=C6 | 1.332 |
| C6-C7 | 1.497 |
| C7-C8 | 1.526 |
| C8-C9 | 1.546 |
| C9-C10 | 1.544 |
| C10-C11 | 1.545 |
| C7-C12 | 1.497 |
| C12=C13 | 1.332 |
| C13-C4 | 1.498 |
| C11-C8 | 1.546 |

| angle | value (degrees) |
| --- | --- |
| O1-C2-O3 | 122.6 |
| O1-C2-C4 | 126.1 |
| O3-C2-C4 | 111.4 |
| C2-C4-C5 | 111.0 |
| C2-C4-C13 | 110.8 |
| C5-C4-C13 | 113.0 |
| C4-C5-C6 | 122.9 |
| C5-C6-C7 | 124.4 |
| C6-C7-C8 | 110.7 |
| C6-C7-C12 | 112.1 |
| C8-C7-C12 | 110.9 |
| C7-C8-C9 | 118.6 |
| C7-C8-C11 | 118.8 |
| C9-C8-C11 | 88.2 |

O=C(O)[C@H]1C=C[C@H](CO)C=C1:

| bond | length (Å) |
| --- | --- |
| O1=C2 | 1.201 |
| C2-O3 | 1.350 |
| C2-C4 | 1.517 |
| C4-C5 | 1.505 |
| C5=C6 | 1.331 |
| C6-C7 | 1.497 |
| C7-C8 | 1.535 |
| C8-O9 | 1.412 |
| C7-C10 | 1.498 |
| C10=C11 | 1.332 |
| C11-C4 | 1.498 |

| angle | value (degrees) |
| --- | --- |
| O1-C2-O3 | 122.8 |
| O1-C2-C4 | 126.0 |
| O3-C2-C4 | 111.2 |
| C2-C4-C5 | 110.4 |
| C2-C4-C11 | 110.5 |
| C5-C4-C11 | 113.0 |
| C4-C5-C6 | 122.9 |
| C5-C6-C7 | 124.3 |
| C6-C7-C8 | 111.1 |
| C6-C7-C10 | 112.1 |
| C8-C7-C10 | 109.8 |
| C7-C8-O9 | 112.7 |
| C7-C10-C11 | 124.1 |
| C10-C11-C4 | 123.2 |

O=C(O)[C@H]1C=C[C@@H](Cc2ccccc2)C=C1:

| bond | length (Å) |
| --- | --- |
| O1=C2 | 1.203 |
| C2-O3 | 1.345 |
| C2-C4 | 1.523 |
| C4-C5 | 1.502 |
| C5=C6 | 1.331 |
| C6-C7 | 1.498 |
| C7-C8 | 1.554 |
| C8-C9 | 1.504 |
| C9:C10 | 1.395 |
| C10:C11 | 1.391 |
| C11:C12 | 1.390 |
| C12:C13 | 1.391 |
| C13:C14 | 1.389 |
| C7-C15 | 1.497 |
| C15=C16 | 1.332 |
| C16-C4 | 1.501 |
| C14:C9 | 1.396 |

| angle | value (degrees) |
| --- | --- |
| O1-C2-O3 | 122.8 |
| O1-C2-C4 | 124.4 |
| O3-C2-C4 | 112.8 |
| C2-C4-C5 | 109.1 |
| C2-C4-C16 | 113.6 |
| C5-C4-C16 | 112.8 |
| C4-C5-C6 | 122.5 |
| C5-C6-C7 | 123.9 |
| C6-C7-C8 | 111.1 |
| C6-C7-C15 | 111.8 |
| C8-C7-C15 | 110.8 |
| C7-C8-C9 | 113.6 |
| C8-C9-C10 | 121.2 |
| C8-C9-C14 | 120.4 |

O=C(O)[C@H]1C=C[C@H](Cc2ccccc2)C=C1:

| bond | length (Å) |
| --- | --- |
| O1=C2 | 1.202 |
| C2-O3 | 1.351 |
| C2-C4 | 1.514 |
| C4-C5 | 1.499 |
| C5=C6 | 1.331 |
| C6-C7 | 1.498 |
| C7-C8 | 1.556 |
| C8-C9 | 1.503 |
| C9:C10 | 1.395 |
| C10:C11 | 1.390 |
| C11:C12 | 1.391 |
| C12:C13 | 1.391 |
| C13:C14 | 1.390 |
| C7-C15 | 1.498 |
| C15=C16 | 1.331 |
| C16-C4 | 1.507 |
| C14:C9 | 1.395 |

| angle | value (degrees) |
| --- | --- |
| O1-C2-O3 | 122.4 |
| O1-C2-C4 | 126.2 |
| O3-C2-C4 | 111.4 |
| C2-C4-C5 | 111.2 |
| C2-C4-C16 | 111.5 |
| C5-C4-C16 | 112.3 |
| C4-C5-C6 | 122.2 |
| C5-C6-C7 | 123.3 |
| C6-C7-C8 | 111.1 |
| C6-C7-C15 | 111.3 |
| C8-C7-C15 | 110.9 |
| C7-C8-C9 | 113.1 |
| C8-C9-C10 | 120.8 |
| C8-C9-C14 | 120.8 |